## Enthalpies of isomers (calculated, gas phase, 298.15 K, from a machine-learned potential, ±0.012 eV)

### C18H14

isomer: ΔH relative to the lowest isomer listed (eV)
C(=C/c1ccc2ccccc2c1)/c1ccccc1: 0.139
C(=C\c1ccc2ccccc2c1)/c1ccccc1: 0.000

### C9H12N2

c1nc2c([nH]1)C[C@H]1CCC[C@H]21: 0.536
c1nc2c([nH]1)C[C@H]1CCC[C@@H]21: 0.000

### C18H28N2O

Cc1cccc(O[C@]2(N(C)C)CC[C@H]3CCNC[C@H]3C2)c1: 0.299
Cc1cccc(O[C@]2(N(C)C)CC[C@@H]3CCNC[C@H]3C2)c1: 0.239
Cc1cccc(O[C@]2(N(C)C)CC[C@@H]3CCNC[C@@H]3C2)c1: 0.120
Cc1cccc(O[C@]2(N(C)C)CC[C@H]3CCNC[C@@H]3C2)c1: 0.000